**Conformers of CS[C@@H]1N[C@H]2OCCCC[C@]21N, calculated (gas phase, atoms numbered as in the SMILES, hydrogens last, ±0.1 kcal/mol)**

conformer: shape | relative energy (kcal/mol)
1: C1-S2-C3-N4 -74°; C10-C11-N12-H27 59° | 0.00
2: C1-S2-C3-N4 -173°; C10-C11-N12-H27 -175° | 0.06
3: C1-S2-C3-N4 -175°; C10-C11-N12-H27 168° | 1.25
4: C1-S2-C3-N4 -70°; C10-C11-N12-H27 57° | 1.40